Tautomeric equilibria (calculated, isolated molecules, 298.15 K, ±1.5 kJ/mol)

tautomer A: tautomer B | ΔH (A to B) (kJ/mol) | ΔG (A to B) (kJ/mol) | B at equilibrium (%)
CC(=O)CCC(S)Br: CC(O)=CCC(S)Br | 42 | 46 | <1
CC(=O)CCC(S)Br: C=C(O)CCC(S)Br | 50 | 52 | <1